## Bonds broken and formed, calculated (gas phase, 298.15 K, bond dissociation enthalpies in kJ/mol, machine-learned potential, ±2 kJ/mol)

C#Cc1ccc(O)[nH]1 + C → C#CC + Oc1ccc[nH]1: ΔH 29 kJ/mol
  broken: C-C in C#Cc1ccc(O)[nH]1 622, C-H in C 438
  formed: C-C in C#CC 528, C-H in Oc1ccc[nH]1 503

C=Cc1ccc(C(=O)OC)[nH]1 + ClCl → C=Cc1[nH]c(C(=O)OC)cc1Cl + Cl: ΔH -115 kJ/mol
  broken: C-H in C=Cc1ccc(C(=O)OC)[nH]1 500, Cl-Cl in ClCl 242
  formed: C-Cl in C=Cc1[nH]c(C(=O)OC)cc1Cl 426, H-Cl in Cl 431